A molecule relaxed and distorted, computed positions (Å). Atoms in the order of the SMILES, hydrogens last

## C#Cc1cccnc1Cc1ccccc1

0.429 eV higher:
atom x y z
C1 -3.335 -0.212 0.533
C2 -2.304 0.354 0.888
C3 -1.098 1.008 1.365
C4 -1.195 2.347 1.711
C5 -0.003 2.938 2.162
C6 1.142 2.196 2.201
N7 1.177 0.898 1.816
C8 0.061 0.289 1.444
C9 0.190 -1.118 1.010
C10 0.507 -1.237 -0.480
C11 1.687 -0.754 -0.981
C12 2.016 -0.819 -2.348
C13 1.117 -1.362 -3.217
C14 -0.115 -1.833 -2.727
C15 -0.418 -1.742 -1.346
H16 -4.221 -0.689 0.192
H17 -2.105 2.862 1.671
H18 -0.035 4.012 2.489
H19 2.071 2.659 2.560
H20 1.012 -1.568 1.562
H21 -0.712 -1.657 1.170
H22 2.456 -0.355 -0.292
H23 2.975 -0.476 -2.724
H24 1.306 -1.454 -4.241
H25 -0.877 -2.266 -3.389
H26 -1.352 -2.100 -0.994

Relaxed:
atom x y z
C1 -3.334 -0.201 0.511
C2 -2.326 0.344 0.890
C3 -1.141 1.000 1.346
C4 -1.182 2.343 1.724
C5 -0.018 2.952 2.165
C6 1.142 2.193 2.215
N7 1.201 0.907 1.863
C8 0.085 0.314 1.432
C9 0.212 -1.120 0.996
C10 0.515 -1.218 -0.482
C11 1.737 -0.758 -0.977
C12 2.021 -0.833 -2.335
C13 1.085 -1.365 -3.218
C14 -0.134 -1.824 -2.733
C15 -0.416 -1.749 -1.371
H16 -4.219 -0.684 0.174
H17 -2.113 2.885 1.667
H18 -0.009 3.989 2.465
H19 2.071 2.631 2.559
H20 1.024 -1.564 1.570
H21 -0.706 -1.661 1.215
H22 2.460 -0.339 -0.290
H23 2.972 -0.477 -2.704
H24 1.306 -1.425 -4.273
H25 -0.865 -2.240 -3.411
H26 -1.367 -2.101 -0.996